# Conformers, computed (isolated molecules, atoms numbered as in the SMILES, hydrogens last, ±0.4 kJ/mol)

## CC(=O)c1cc(N)ccc1[N+](=O)[O-]

conformer: shape | ΔE (kJ/mol)
- 1: C1-C2-C4-C5 -111°; C5-C6-N7-H18 -22°; C9-C10-N11-O12 12° | 0.00
- 2: C1-C2-C4-C5 -113°; C5-C6-N7-H18 160°; C9-C10-N11-O12 -166° | 0.85

## CC(C)[C@H]1C[C@H]2NCN(CO)[C@H]21

- 1: C1-C2-C4-C5 -47°; C8-N9-C10-O11 -58°; N9-C10-O11-H29 -80° | 0.00
- 2: C1-C2-C4-C5 -46°; C8-N9-C10-O11 -59°; N9-C10-O11-H29 -179° | 0.83
- 3: C1-C2-C4-C5 74°; C8-N9-C10-O11 -57°; N9-C10-O11-H29 -79° | 1.25
- 4: C1-C2-C4-C5 -45°; C8-N9-C10-O11 71°; N9-C10-O11-H29 51° | 2.76
- 5: C1-C2-C4-C5 -175°; C8-N9-C10-O11 -59°; N9-C10-O11-H29 -75° | 5.44

## CC(=O)/C=N/C(=O)CC(F)(F)F

- 1: C1-C2-C4-N5 -1°; C4-N5-C6-O7 67°; N5-C6-C8-C9 60°; C6-C8-C9-F10 168° | 0.00
- 2: C1-C2-C4-N5 -3°; C4-N5-C6-O7 -55°; N5-C6-C8-C9 -175°; C6-C8-C9-F10 177° | 2.39
- 3: C1-C2-C4-N5 3°; C4-N5-C6-O7 56°; N5-C6-C8-C9 -82°; C6-C8-C9-F10 -176° | 4.75

## C[C@](N)(SCO)[C@H](Br)c1nsnc1C(F)(F)F

- 1: C1-C2-N3-H21 170°; C1-C2-S4-C5 62°; C2-S4-C5-O6 68°; S4-C5-O6-H25 -52°; C1-C2-C7-Br8 -65°; hydrogen bond N3-H···N10 2.23 Å; hydrogen bond O6-H···N3 1.98 Å | 0.00
- 2: C1-C2-N3-H21 158°; C1-C2-S4-C5 130°; C2-S4-C5-O6 -71°; S4-C5-O6-H25 63°; C1-C2-C7-Br8 -65°; hydrogen bond N3-H···N10 2.18 Å; hydrogen bond O6-H···N3 2.07 Å | 2.93
- 3: C1-C2-N3-H21 -65°; C1-C2-S4-C5 129°; C2-S4-C5-O6 -73°; S4-C5-O6-H25 -56°; C1-C2-C7-Br8 -65°; hydrogen bond N3-H···N10 2.19 Å | 10.88
- 4: C1-C2-N3-H21 -62°; C1-C2-S4-C5 47°; C2-S4-C5-O6 62°; S4-C5-O6-H25 58°; C1-C2-C7-Br8 -66°; hydrogen bond N3-H···N10 2.24 Å | 14.20

## C[C@](N)(SCO)[C@@H](Br)c1nsnc1C(F)(F)F

- 1: C1-C2-N3-H21 48°; C1-C2-S4-C5 133°; C2-S4-C5-O6 -72°; S4-C5-O6-H25 60°; C1-C2-C7-Br8 -176°; hydrogen bond O6-H···N3 2.09 Å | 0.00
- 2: C1-C2-N3-H21 175°; C1-C2-S4-C5 62°; C2-S4-C5-O6 -83°; S4-C5-O6-H25 -55°; C1-C2-C7-Br8 -60° | 3.47
- 3: C1-C2-N3-H21 179°; C1-C2-S4-C5 -64°; C2-S4-C5-O6 -72°; S4-C5-O6-H25 -48°; C1-C2-C7-Br8 -176° | 4.45
- 4: C1-C2-N3-H21 64°; C1-C2-S4-C5 -27°; C2-S4-C5-O6 78°; S4-C5-O6-H25 55°; C1-C2-C7-Br8 -59° | 7.85
- 5: C1-C2-N3-H21 -59°; C1-C2-S4-C5 47°; C2-S4-C5-O6 62°; S4-C5-O6-H25 60°; C1-C2-C7-Br8 -61° | 8.15

## NC[C@H](C=O)c1ccc(N)cc1

- 1: H13-N1-C2-C3 -168°; N1-C2-C3-C4 -63°; C2-C3-C4-O5 -9°; C2-C3-C6-C7 -112°; C8-C9-N10-H21 26° | 0.00
- 2: H13-N1-C2-C3 -64°; N1-C2-C3-C4 -173°; C2-C3-C4-O5 -4°; C2-C3-C6-C7 -110°; C8-C9-N10-H21 -156° | 2.17
- 3: H13-N1-C2-C3 61°; N1-C2-C3-C4 -177°; C2-C3-C4-O5 -9°; C2-C3-C6-C7 -113°; C8-C9-N10-H21 157° | 5.26
- 4: H13-N1-C2-C3 164°; N1-C2-C3-C4 61°; C2-C3-C4-O5 5°; C2-C3-C6-C7 75°; C8-C9-N10-H21 -27° | 5.36